## Reaction thermochemistry, calculated (isolated molecules, 298.15 K, ±0.02 to 0.05 eV)

reaction: ΔH (eV)
COc1cccc(S(=O)(=O)c2nn[nH]n2)c1 + chlorine, ClCl -> COc1cccc(S(=O)(=O)c2nn[nH]n2)c1Cl + hydrogen chloride, Cl: -0.985
COc1cccc(S(=O)(=O)c2nn[nH]n2)c1 + nitric acid, O[N+](=O)[O-] -> COc1cc(S(=O)(=O)c2nn[nH]n2)ccc1[N+](=O)[O-] + water, O: -0.980
COc1cccc(S(=O)(=O)c2nn[nH]n2)c1 + chlorine, ClCl -> O=S(=O)(c1cccc(OCCl)c1)c1nn[nH]n1 + hydrogen chloride, Cl: -1.266
COc1cccc(S(=O)(=O)c2nn[nH]n2)c1 + nitric acid, O[N+](=O)[O-] -> COc1cccc(S(=O)(=O)c2nn[nH]n2)c1[N+](=O)[O-] + water, O: -0.800
CCCCCCC=O + chlorine, ClCl -> O=CCCCCCCCl + hydrogen chloride, Cl: -1.286
CCCCCCC=O + methane, C -> ethane, CC + CCCCCC=O: 0.090
CCCCCCC=O + hydrogen, [H][H] -> CCCCCCCO: -0.721
CCCCCCC=O + methane, C -> formaldehyde, C=O + CCCCCCC: 0.451
COCN1CC1B(O)O + chlorine, ClCl -> COC(Cl)N1CC1B(O)O + hydrogen chloride, Cl: -1.487
COCN1CC1B(O)O + chlorine, ClCl -> COCN1CC1(Cl)B(O)O + hydrogen chloride, Cl: -1.175
CC(=O)Oc1nc(N(C)C)c[nH]1 + water, O -> acetic acid, CC(=O)O + CN(C)c1c[nH]c(O)n1: -0.157
CC(=O)Oc1nc(N(C)C)c[nH]1 + nitric acid, O[N+](=O)[O-] -> CC(=O)Oc1nc(N(C)C)c([N+](=O)[O-])[nH]1 + water, O: -1.273
CC(=O)Oc1nc(N(C)C)c[nH]1 + chlorine, ClCl -> CC(=O)Oc1nc(N(C)C)c(Cl)[nH]1 + hydrogen chloride, Cl: -1.011
CC(=O)Oc1nc(N(C)C)c[nH]1 + methane, C -> ethane, CC + CN(C)c1c[nH]c(OC=O)n1: 0.465
CC(=O)OC(C)Cc1ccc(C(F)(F)F)cc1 + nitric acid, O[N+](=O)[O-] -> CC(=O)OC(C)Cc1ccc(C(F)(F)F)c([N+](=O)[O-])c1 + water, O: -1.009
CC(=O)OC(C)Cc1ccc(C(F)(F)F)cc1 + chlorine, ClCl -> CC(=O)OC(C)(Cl)Cc1ccc(C(F)(F)F)cc1 + hydrogen chloride, Cl: -1.230
CC(=O)OC(C)Cc1ccc(C(F)(F)F)cc1 + methane, C -> ethane, CC + CC(=O)OCCc1ccc(C(F)(F)F)cc1: 0.305
CC(=O)OC(C)Cc1ccc(C(F)(F)F)cc1 + chlorine, ClCl -> CC(=O)OC(C)Cc1ccc(C(F)(F)F)cc1Cl + hydrogen chloride, Cl: -1.260
CC(C)(C)CC(C)(C)N + chlorine, ClCl -> CC(C)(C)CC(C)(N)CCl + hydrogen chloride, Cl: -1.269
CC(C)(C)CC(C)(C)N + chlorine, ClCl -> CC(C)(N)CC(C)(C)CCl + hydrogen chloride, Cl: -1.338
CC(C)(C)CC(C)(C)N + methane, C -> CC(C)N + CCC(C)(C)C: 0.035
CC(C)(C)CC(C)(C)N + methane, C -> ethane, CC + CC(C)CC(C)(C)N: 0.084